Effects of one substituent (computed, gas phase, 298.15 K, machine-learned potential, ±0.5 kcal/mol):

**Bond dissociation enthalpy**

| substituent | molecule | product | bond dissociation enthalpy (kcal/mol) |
| --- | --- | --- | --- |
| 2-thienyl | O=CCC(N=O)c1cccs1 | O=CC[C](N=O)c1cccs1 + [H] | 66.0 |
| 4-pyridyl | O=CCC(N=O)c1ccncc1 | O=CC[C](N=O)c1ccncc1 + [H] | 66.4 |
| 4-nitrophenyl | O=CCC(N=O)c1ccc([N+](=O)[O-])cc1 | O=CC[C](N=O)c1ccc([N+](=O)[O-])cc1 + [H] | 66.5 |
| H | O=CCCN=O | O=CC[CH]N=O + [H] | 70.5 |
| 2-hydroxyethyl | O=CCC(CCO)N=O | O=CC[C](CCO)N=O + [H] | 71.3 |

**Deprotonation enthalpy**

| substituent | molecule | product | deprotonation enthalpy (kcal/mol) |
| --- | --- | --- | --- |
| trifluoromethyl | CC(C)CNC(=O)NCC(F)(F)F | CC(C)C[N-]C(=O)NCC(F)(F)F | 351.4 |
| methoxycarbonyl | COC(=O)CNC(=O)NCC(C)C | COC(=O)CNC(=O)[N-]CC(C)C | 355.0 |
| phenyl | CC(C)CNC(=O)NCc1ccccc1 | CC(C)C[N-]C(=O)NCc1ccccc1 | 356.5 |
| methyl | CCNC(=O)NCC(C)C | CCNC(=O)[N-]CC(C)C | 359.4 |
| dimethylamino | CC(C)CNC(=O)NCN(C)C | CC(C)C[N-]C(=O)NCN(C)C | 359.8 |

**Proton affinity**

| substituent | molecule | product | proton affinity (kcal/mol) |
| --- | --- | --- | --- |
| methylthio | CSc1cccnc1SC | CSc1ccc[nH+]c1SC | 224.1 |
| formyl | CSc1cccnc1C=O | CSc1ccc[nH+]c1C=O | 224.7 |
| dimethylamino | CSc1cccnc1N(C)C | CSc1ccc[nH+]c1N(C)C | 229.6 |
| methyl | CSc1cccnc1C | CSc1ccc[nH+]c1C | 230.8 |
| aminomethyl | CSc1cccnc1CN | CSc1ccc[nH+]c1CN | 237.1 |